## Conformers, calculated (gas phase, atoms numbered as in the SMILES, hydrogens last, machine-learned potential, ±0.4 kJ/mol)

### NS(=O)(=O)c1nc(Cl)c(F)nc1[C@H](c1nnns1)C(F)(F)F

{"conformer": "1", "shape": "H23-N1-S2-O3 -42°; N1-S2-C5-N6 -69°; N11-C12-C13-C14 101°; C12-C13-C14-N15 15°; C12-C13-C19-F20 -52°", "relative_energy_kj_per_mol": 0.00}
{"conformer": "2", "shape": "H23-N1-S2-O3 -173°; N1-S2-C5-N6 -92°; N11-C12-C13-C14 78°; C12-C13-C14-N15 77°; C12-C13-C19-F20 -49°; hydrogen bond N1-H···N15 2.15 Å", "relative_energy_kj_per_mol": 2.10}
{"conformer": "3", "shape": "H23-N1-S2-O3 -175°; N1-S2-C5-N6 38°; N11-C12-C13-C14 49°; C12-C13-C14-N15 132°; C12-C13-C19-F20 67°", "relative_energy_kj_per_mol": 7.17}
{"conformer": "4", "shape": "H23-N1-S2-O3 156°; N1-S2-C5-N6 -93°; N11-C12-C13-C14 80°; C12-C13-C14-N15 87°; C12-C13-C19-F20 73°; hydrogen bond N1-H···N15 2.27 Å", "relative_energy_kj_per_mol": 8.02}

### CC(=O)CC(C)(C)[C@H]1[C@H](CCO)CN[C@]1(NN)Oc1nnns1

{"conformer": "1", "shape": "C1-C2-C4-C5 164°; C2-C4-C5-C6 -179°; C4-C5-C8-C9 178°; C8-C9-C10-C11 -45°; C9-C10-C11-O12 -56°; hydrogen bond N14-H···O12 2.16 Å", "relative_energy_kj_per_mol": 0.00}
{"conformer": "2", "shape": "C1-C2-C4-C5 -173°; C2-C4-C5-C6 -174°; C4-C5-C8-C9 -60°; C8-C9-C10-C11 176°; C9-C10-C11-O12 -56°; hydrogen bond O12-H···O3 2.20 Å; hydrogen bond N17-H···N14 2.18 Å", "relative_energy_kj_per_mol": 3.69}
{"conformer": "3", "shape": "C1-C2-C4-C5 72°; C2-C4-C5-C6 -166°; C4-C5-C8-C9 173°; C8-C9-C10-C11 -56°; C9-C10-C11-O12 -66°; hydrogen bond O12-H···N14 1.98 Å; hydrogen bond N16-H···O3 2.14 Å; hydrogen bond N17-H···N20 2.17 Å", "relative_energy_kj_per_mol": 7.35}
{"conformer": "4", "shape": "C1-C2-C4-C5 -168°; C2-C4-C5-C6 55°; C4-C5-C8-C9 62°; C8-C9-C10-C11 58°; C9-C10-C11-O12 -73°; hydrogen bond N14-H···N20 2.20 Å; hydrogen bond N17-H···N14 2.20 Å", "relative_energy_kj_per_mol": 8.52}
{"conformer": "5", "shape": "C1-C2-C4-C5 -131°; C2-C4-C5-C6 -38°; C4-C5-C8-C9 -179°; C8-C9-C10-C11 168°; C9-C10-C11-O12 -63°; hydrogen bond N14-H···N20 2.12 Å; hydrogen bond N17-H···N14 2.22 Å", "relative_energy_kj_per_mol": 12.41}

### CC(=O)CC(C)(C)[C@H]1[C@H](CCO)CN[C@@]1(NN)Oc1nnns1

{"conformer": "1", "shape": "C1-C2-C4-C5 -114°; C2-C4-C5-C6 165°; C4-C5-C8-C9 -169°; C8-C9-C10-C11 114°; C9-C10-C11-O12 59°; hydrogen bond N16-H···O3 2.25 Å; hydrogen bond N17-H···O3 2.21 Å", "relative_energy_kj_per_mol": 0.00}
{"conformer": "2", "shape": "C1-C2-C4-C5 159°; C2-C4-C5-C6 -178°; C4-C5-C8-C9 173°; C8-C9-C10-C11 177°; C9-C10-C11-O12 -180°", "relative_energy_kj_per_mol": 4.21}
{"conformer": "3", "shape": "C1-C2-C4-C5 113°; C2-C4-C5-C6 70°; C4-C5-C8-C9 172°; C8-C9-C10-C11 176°; C9-C10-C11-O12 -61°; hydrogen bond N16-H···N20 2.27 Å", "relative_energy_kj_per_mol": 6.14}
{"conformer": "4", "shape": "C1-C2-C4-C5 162°; C2-C4-C5-C6 66°; C4-C5-C8-C9 -55°; C8-C9-C10-C11 174°; C9-C10-C11-O12 73°; hydrogen bond N16-H···N20 2.17 Å", "relative_energy_kj_per_mol": 8.19}
{"conformer": "5", "shape": "C1-C2-C4-C5 -159°; C2-C4-C5-C6 170°; C4-C5-C8-C9 -162°; C8-C9-C10-C11 -171°; C9-C10-C11-O12 72°; hydrogen bond N17-H···O3 2.16 Å", "relative_energy_kj_per_mol": 8.76}